Bond dissociation enthalpies (computed, gas phase, 298.15 K, ±0.5 kcal/mol):

CC(C)c1ccccc1C#N:

| bond | radicals formed | bond dissociation enthalpy (kcal/mol) |
| --- | --- | --- |
| C-C | [CH3] (methyl radical) + C[CH]c1ccccc1C#N | 75.9 |
| C-H | C[C](C)c1ccccc1C#N + [H] (hydrogen atom) | 96.7 |
| C-H | [CH2]C(C)c1ccccc1C#N + [H] (hydrogen atom) | 101.4 |
| C-C | C[CH]C (isopropyl radical) + N#Cc1[c]cccc1 | 103.3 |
| C-H | CC(C)c1[c]cccc1C#N + [H] (hydrogen atom) | 112.5 |
| C-H | CC(C)c1c[c]ccc1C#N + [H] (hydrogen atom) | 112.6 |
| C-H | CC(C)c1cc[c]cc1C#N + [H] (hydrogen atom) | 113.6 |
| C-H | CC(C)c1ccc[c]c1C#N + [H] (hydrogen atom) | 114.2 |
| C-C | CC(C)c1[c]cccc1 + [C]#N | 133.8 |

CCc1cnccc1C1CC1:

| bond | radicals formed | bond dissociation enthalpy (kcal/mol) |
| --- | --- | --- |
| C-C | [CH3] (methyl radical) + [CH2]c1cnccc1C1CC1 | 77.7 |
| C-H | C[CH]c1cnccc1C1CC1 + [H] (hydrogen atom) | 88.0 |
| C-H | CCc1cnccc1[C]1CC1 + [H] (hydrogen atom) | 97.5 |
| C-C | [CH2]C (ethyl radical) + [c]1cnccc1C1CC1 | 101.4 |
| C-H | [CH2]Cc1cnccc1C1CC1 + [H] (hydrogen atom) | 101.4 |
| C-H | CCc1[c]nccc1C1CC1 + [H] (hydrogen atom) | 106.8 |
| C-H | CCc1cn[c]cc1C1CC1 + [H] (hydrogen atom) | 107.5 |
| C-H | CCc1cnccc1C1[CH]C1 + [H] (hydrogen atom) | 108.3 |
| C-C | CCc1[c]ccnc1 + [CH]1CC1 | 111.8 |
| C-H | CCc1cnc[c]c1C1CC1 + [H] (hydrogen atom) | 112.0 |

CCc1c(S(=O)(=O)Nc2ccccc2)nnc(F)c1C(C)NC:

| bond | radicals formed | bond dissociation enthalpy (kcal/mol) |
| --- | --- | --- |
| N-S | CCc1c([S](=O)=O)nnc(F)c1C(C)NC + [NH]c1ccccc1 | 64.8 |
| C-C | CCc1c(S(=O)(=O)Nc2ccccc2)nnc(F)c1[CH]NC + [CH3] (methyl radical) | 67.8 |
| C-N | C[CH]c1c(F)nnc(S(=O)(=O)Nc2ccccc2)c1CC + C[NH] | 71.6 |
| C-S | CCc1[c]nnc(F)c1C(C)NC + O=[S](=O)Nc1ccccc1 | 79.7 |
| C-C | [CH3] (methyl radical) + [CH2]c1c(S(=O)(=O)Nc2ccccc2)nnc(F)c1C(C)NC | 80.4 |
| C-H | CCc1c(S(=O)(=O)Nc2ccccc2)nnc(F)c1[C](C)NC + [H] (hydrogen atom) | 82.9 |
| C-N | CCc1c(S(=O)(=O)Nc2ccccc2)nnc(F)c1C(C)[NH] + [CH3] (methyl radical) | 84.7 |
| C-H | C[CH]c1c(S(=O)(=O)Nc2ccccc2)nnc(F)c1C(C)NC + [H] (hydrogen atom) | 92.7 |
| C-H | [CH2]NC(C)c1c(F)nnc(S(=O)(=O)Nc2ccccc2)c1CC + [H] (hydrogen atom) | 92.9 |
| N-H | CCc1c(S(=O)(=O)[N]c2ccccc2)nnc(F)c1C(C)NC + [H] (hydrogen atom) | 96.8 |
| C-C | CCc1[c]c(F)nnc1S(=O)(=O)Nc1ccccc1 + C[CH]NC | 96.9 |
| N-H | CCc1c(S(=O)(=O)Nc2ccccc2)nnc(F)c1C(C)[N]C + [H] (hydrogen atom) | 96.9 |
| C-H | [CH2]Cc1c(S(=O)(=O)Nc2ccccc2)nnc(F)c1C(C)NC + [H] (hydrogen atom) | 102.2 |
| C-H | [CH2]C(NC)c1c(F)nnc(S(=O)(=O)Nc2ccccc2)c1CC + [H] (hydrogen atom) | 102.5 |
| C-C | [CH2]C (ethyl radical) + CNC(C)c1[c]c(S(=O)(=O)Nc2ccccc2)nnc1F | 104.0 |
| C-N | CCc1c(S([NH])(=O)=O)nnc(F)c1C(C)NC + [c]1ccccc1 (phenyl radical) | 106.2 |
| C-H | CCc1c(S(=O)(=O)Nc2c[c]ccc2)nnc(F)c1C(C)NC + [H] (hydrogen atom) | 113.0 |
| C-H | CCc1c(S(=O)(=O)Nc2cc[c]cc2)nnc(F)c1C(C)NC + [H] (hydrogen atom) | 113.3 |
| C-H | CCc1c(S(=O)(=O)Nc2[c]cccc2)nnc(F)c1C(C)NC + [H] (hydrogen atom) | 114.2 |
| C-F | CCc1c(C(C)NC)[c]nnc1S(=O)(=O)Nc1ccccc1 + [F] (fluorine atom) | 124.5 |